Enthalpies of isomers (calculated, isolated molecules, 298.15 K)

**C6H8 (±0.3 kcal/mol)**

| isomer | relative enthalpy (kcal/mol) |
| --- | --- |
| C#CCCC=C | 9.0 |
| C#CC/C=C/C | 7.0 |
| C#C/C=C\CC | 4.8 |
| CC#C/C=C\C | 0.0 |

**C4H6N2O (±0.3 kcal/mol)**

| isomer | relative enthalpy (kcal/mol) |
| --- | --- |
| COC/N=C/C#N | 40.1 |
| N#CCO/C=C\N | 37.0 |
| CCC(=O)C=[N+]=[N-] | 35.3 |
| N#CC[C@H]1N[C@H]1O | 35.2 |
| C[C@](N)(C#N)C=O | 18.5 |
| Cc1nc(O)c[nH]1 | 0.0 |

**C2F3N5O2 (±0.5 kcal/mol)**

| isomer | relative enthalpy (kcal/mol) |
| --- | --- |
| O=[N+]([O-])c1nnnn1C(F)(F)F | 5.2 |
| O=[N+]([O-])c1nnn(C(F)(F)F)n1 | 0.0 |

**C9H17FN2O3S2 (±0.3 kcal/mol)**

| isomer | relative enthalpy (kcal/mol) |
| --- | --- |
| NS(=O)(=O)[C@H]1CC[C@](F)(S)O[C@@H]2CNCC[C@H]21 | 2.1 |
| NS(=O)(=O)[C@H]1CC[C@](F)(S)O[C@H]2CNCC[C@H]12 | 1.7 |
| NS(=O)(=O)[C@H]1CC[C@@](F)(S)O[C@H]2CNCC[C@H]12 | 1.0 |
| NS(=O)(=O)[C@H]1CC[C@@](F)(S)O[C@H]2CNCC[C@@H]12 | 0.0 |

**C9H18N4OS (±0.2 kcal/mol)**

| isomer | relative enthalpy (kcal/mol) |
| --- | --- |
| C[C@]12CCCN[C@]1(NNC(N)=O)CCS2 | 2.4 |
| C[C@]12CCCN[C@@]1(NNC(N)=O)CCS2 | 0.0 |

**C7H11N3O (±0.5 kcal/mol)**

| isomer | relative enthalpy (kcal/mol) |
| --- | --- |
| CNc1cccc(N)c1NO | 44.3 |
| N#C[C@](N)(CC(N)=O)C1CC1 | 19.6 |
| CCc1cc(NC(C)=O)n[nH]1 | 4.6 |
| CC(C)c1cc(C(N)=O)[nH]n1 | 0.0 |